Geometry and vibrations (calculated, isolated molecules, Å, at the energy minimum)

FC(F)[C@]1(F)[C@H]2C[C@@H]2CC[C@H]1Cl, C8H10ClF3:

Vibrational wavenumbers, cm⁻¹: 69, 83, 139, 155, 180, 231, 251, 314, 326, 360, 376, 411, 497, 543, 567, 608, 662, 726, 756, 812, 855, 866, 896, 964, 979, 1009, 1048, 1074, 1093, 1114, 1126, 1140, 1146, 1193, 1218, 1223, 1241, 1257, 1269, 1295, 1327, 1338, 1369, 1380, 1404, 1432, 1464, 1484, 1502, 1516, 3048, 3059, 3101, 3114, 3115, 3121, 3141, 3146, 3156, 3236
Zero-point energy: 452 kJ/mol
Entropy at 298.15 K (vibrations below 60 cm^-1 counted as 60): 429.1 J/(mol K)
Rotational constants (GHz): 0.998, 0.786, 0.628

22
FC(F)[C@]1(F)[C@H]2C[C@@H]2CC[C@H]1Cl C8H10ClF3
C -0.60 -0.84 1.15
Cl 1.85 -1.86 -0.86
C -0.25 -0.06 -1.12
C 1.52 0.27 0.80
C -1.01 0.20 0.14
H 1.11 -1.16 2.42
C -0.41 1.03 -2.16
H 0.36 0.42 2.64
F -0.69 -1.21 -1.73
F 0.39 0.78 -3.23
C 1.26 -0.19 -0.65
H -0.83 1.20 0.50
H -1.43 1.12 -2.51
H -2.57 0.15 1.67
H 1.39 1.36 0.80
H 2.57 0.09 1.01
F -0.01 2.21 -1.63
C -2.06 -0.50 0.97
H -2.66 -1.29 0.55
H -0.40 -1.78 0.65
C 0.60 -0.35 1.90
H 1.88 0.41 -1.32

FC(F)[C@]1(F)[C@@H](Cl)CC[C@H]2C[C@@H]21, C8H10ClF3:

Vibrational wavenumbers, cm⁻¹: 65, 83, 130, 168, 189, 216, 268, 297, 338, 361, 374, 399, 451, 502, 521, 570, 671, 770, 788, 813, 858, 884, 920, 956, 989, 1004, 1038, 1059, 1090, 1114, 1121, 1141, 1153, 1172, 1196, 1218, 1250, 1265, 1277, 1317, 1336, 1343, 1376, 1389, 1398, 1441, 1467, 1490, 1507, 1514, 3053, 3064, 3098, 3108, 3112, 3121, 3126, 3143, 3161, 3238
Zero-point energy: 451 kJ/mol
Entropy at 298.15 K (vibrations below 60 cm^-1 counted as 60): 431.0 J/(mol K)
Rotational constants (GHz): 0.957, 0.840, 0.575

22
FC(F)[C@]1(F)[C@@H](Cl)CC[C@H]2C[C@@H]21 C8H10ClF3
C 1.75 0.97 0.33
H 0.53 2.80 0.13
H 2.24 0.91 1.30
C -0.77 1.15 -0.30
H 0.12 1.84 1.53
H -2.78 -0.60 -1.26
C -1.14 -0.30 0.14
F -1.04 -1.13 -2.07
H 1.12 -2.55 -0.45
C 0.41 1.78 0.48
C -1.84 -1.06 -0.97
H 1.07 -0.37 -1.22
F -2.07 -0.26 1.17
C 1.25 -1.81 0.32
H 1.83 -2.13 1.17
H 0.25 -0.50 1.69
F -2.08 -2.33 -0.57
C 0.15 -0.84 0.66
H 2.43 1.47 -0.35
Cl -2.19 2.23 -0.21
C 1.31 -0.38 -0.17
H -0.52 1.11 -1.36

COc1ccc(C(=S)CP(C)C)cc1, C11H15OPS:

Vibrational wavenumbers, cm⁻¹: 19, 32, 46, 90, 119, 150, 161, 194, 224, 235, 247, 256, 260, 295, 325, 356, 415, 423, 443, 504, 526, 581, 644, 668, 676, 721, 726, 752, 766, 816, 818, 835, 857, 898, 918, 952, 969, 991, 997, 1027, 1078, 1132, 1144, 1182, 1192, 1204, 1213, 1224, 1291, 1313, 1320, 1334, 1338, 1355, 1448, 1458, 1463, 1467, 1473, 1477, 1481, 1508, 1516, 1548, 1616, 1649, 3027, 3028, 3031, 3070, 3098, 3114, 3117, 3125, 3127, 3130, 3163, 3198, 3206, 3211, 3224
Zero-point energy: 617 kJ/mol
Entropy at 298.15 K (vibrations below 60 cm^-1 counted as 60): 517.9 J/(mol K)
Rotational constants (GHz): 1.007, 0.294, 0.255

29
COc1ccc(C(=S)CP(C)C)cc1 C11H15OPS
P -0.14 -3.14 0.89
C -0.22 2.65 -0.37
H 0.89 -0.97 1.47
H -1.48 5.51 0.49
H -0.43 -3.38 -1.48
H -2.27 2.06 -0.04
C -1.04 0.41 -0.62
H 1.91 -4.03 1.75
C 0.10 -1.61 1.87
H -1.51 -2.16 -0.83
C -1.60 4.44 0.31
C 1.06 2.21 -0.74
H 0.37 -1.91 2.88
H 2.25 0.55 -1.35
H -2.34 4.28 -0.48
C -1.27 1.74 -0.31
C 1.60 -3.69 0.76
H -1.94 3.96 1.23
H -1.88 -0.27 -0.57
H 2.27 -2.90 0.42
C -0.48 -2.50 -0.84
S 1.80 -1.94 -2.19
H 1.86 2.93 -0.77
C 1.27 0.89 -1.06
O -0.33 3.97 -0.08
C 0.22 -0.05 -1.00
H -0.82 -1.04 1.93
C 0.48 -1.47 -1.34
H 1.67 -4.53 0.07

N[C@]12CCCC[C@H]1C[C@H](F)C[C@H](S)CS2, C11H20FNS2:

Vibrational wavenumbers, cm⁻¹: 49, 94, 106, 146, 160, 182, 188, 218, 230, 266, 288, 304, 312, 318, 349, 360, 392, 425, 440, 453, 484, 510, 545, 554, 616, 698, 701, 738, 808, 819, 841, 851, 873, 882, 893, 907, 919, 932, 945, 993, 1014, 1026, 1044, 1055, 1076, 1088, 1108, 1119, 1149, 1159, 1184, 1186, 1202, 1219, 1246, 1256, 1286, 1289, 1295, 1313, 1333, 1336, 1360, 1370, 1372, 1384, 1393, 1394, 1396, 1416, 1432, 1459, 1484, 1490, 1494, 1494, 1506, 1508, 1656, 2699, 3023, 3033, 3035, 3036, 3041, 3045, 3048, 3056, 3056, 3068, 3076, 3078, 3096, 3106, 3107, 3107, 3128, 3484, 3571
Zero-point energy: 797 kJ/mol
Entropy at 298.15 K (vibrations below 60 cm^-1 counted as 60): 502.2 J/(mol K)
Rotational constants (GHz): 0.764, 0.354, 0.280

35
N[C@]12CCCC[C@H]1C[C@H](F)C[C@H](S)CS2 C11H20FNS2
C -2.65 -1.41 0.13
H -0.62 1.27 2.61
C 1.42 1.55 -1.24
H -2.27 -1.84 -0.80
N -1.33 1.30 1.89
H -3.57 0.41 0.78
C -1.57 -1.48 1.21
C 0.36 -1.29 -0.38
H 2.38 0.18 0.99
C -3.08 0.03 -0.11
C 1.86 -1.48 -0.26
H -3.80 0.09 -0.93
H 0.35 -0.66 1.68
H 0.13 -0.77 -1.31
C -0.34 -0.64 0.83
C -1.88 0.93 -0.43
C 2.71 -0.27 0.06
H -1.63 2.26 1.80
S 0.58 2.04 0.29
F 2.07 -2.40 0.77
C 2.74 0.80 -1.03
H -0.05 -2.30 -0.51
H -1.46 0.66 -1.41
H 3.03 0.35 -1.98
H 3.73 -0.64 0.21
H -3.51 -2.01 0.42
H 0.73 0.97 -1.86
H 2.22 -1.96 -1.18
H -2.19 1.97 -0.50
H -1.25 -2.51 1.36
H -1.99 -1.12 2.15
C -0.79 0.82 0.63
S 4.06 1.95 -0.53
H 1.61 2.47 -1.78
H 3.98 2.75 -1.60

N[C@]12CCCC[C@H]1C[C@H](F)C[C@@H](S)CS2, C11H20FNS2:

Vibrational wavenumbers, cm⁻¹: 64, 84, 108, 126, 155, 182, 205, 234, 259, 273, 290, 298, 306, 312, 348, 362, 383, 411, 441, 459, 467, 490, 558, 594, 596, 629, 709, 737, 806, 816, 832, 850, 855, 877, 894, 895, 930, 937, 954, 999, 1019, 1028, 1041, 1051, 1072, 1085, 1105, 1115, 1160, 1173, 1191, 1213, 1218, 1239, 1266, 1272, 1277, 1302, 1308, 1323, 1338, 1342, 1355, 1364, 1373, 1386, 1395, 1399, 1406, 1421, 1433, 1445, 1474, 1485, 1489, 1496, 1497, 1506, 1657, 2674, 3025, 3028, 3030, 3032, 3039, 3047, 3048, 3052, 3056, 3073, 3076, 3079, 3092, 3095, 3100, 3100, 3102, 3492, 3580
Zero-point energy: 797 kJ/mol
Entropy at 298.15 K (vibrations below 60 cm^-1 counted as 60): 502.2 J/(mol K)
Rotational constants (GHz): 0.712, 0.392, 0.303

35
N[C@]12CCCC[C@H]1C[C@H](F)C[C@@H](S)CS2 C11H20FNS2
H -1.08 1.34 -2.75
H 0.15 -3.30 -1.66
N 0.38 -1.43 1.96
C 2.03 0.18 1.23
C 1.77 1.14 2.39
C -0.22 1.09 -0.82
F -2.46 1.64 -1.33
H -2.43 -0.82 -1.12
C 0.78 -0.60 0.84
H -1.56 -2.41 -2.85
C -0.93 -1.62 -2.42
H -0.96 0.76 2.55
H -1.43 2.00 1.39
H 2.68 1.70 2.61
H -0.13 2.16 -0.65
C -1.36 0.90 -1.80
H -1.28 -0.28 0.44
H 1.09 -2.12 2.15
H -0.48 -1.93 1.74
H 1.51 0.57 3.28
H 2.83 -0.52 1.49
C -1.89 -0.51 -2.02
C -0.63 1.32 1.68
H 1.13 -0.65 -3.07
S 1.34 -1.59 -0.63
C -0.17 -2.33 -1.28
H -0.86 -2.52 -0.45
H 0.70 0.77 -1.32
S 0.16 -1.20 -3.82
H 0.94 2.74 1.21
H -2.65 -0.42 -2.80
H 0.42 2.76 2.88
H 2.38 0.75 0.36
C 0.63 2.10 2.04
C -0.39 0.35 0.51

N[C@]12CCCC[C@H]1C[C@@H](F)C[C@@H](S)CS2, C11H20FNS2:

Vibrational wavenumbers, cm⁻¹: 54, 86, 122, 135, 158, 179, 193, 225, 232, 254, 267, 283, 314, 317, 334, 350, 373, 394, 400, 448, 462, 478, 495, 536, 603, 693, 727, 792, 809, 810, 836, 851, 865, 873, 890, 903, 916, 932, 982, 1007, 1012, 1035, 1051, 1061, 1080, 1101, 1112, 1128, 1146, 1153, 1173, 1188, 1210, 1218, 1251, 1273, 1277, 1291, 1301, 1312, 1331, 1338, 1356, 1371, 1378, 1386, 1391, 1396, 1402, 1409, 1427, 1460, 1480, 1489, 1493, 1498, 1501, 1508, 1657, 2701, 3012, 3023, 3030, 3040, 3044, 3046, 3055, 3066, 3069, 3078, 3082, 3083, 3093, 3098, 3100, 3103, 3124, 3490, 3578
Zero-point energy: 796 kJ/mol
Entropy at 298.15 K (vibrations below 60 cm^-1 counted as 60): 507.1 J/(mol K)
Rotational constants (GHz): 0.726, 0.323, 0.273

35
N[C@]12CCCC[C@H]1C[C@@H](F)C[C@@H](S)CS2 C11H20FNS2
H 2.01 0.79 0.99
H -0.90 1.54 -2.64
H -1.51 0.01 1.17
C 1.93 -2.24 0.16
H 1.01 1.30 -1.43
H -0.03 1.93 2.18
C 0.72 -2.98 -0.42
C -0.93 0.70 -0.79
H 2.82 -2.80 -0.11
C -1.84 0.74 0.44
C 2.09 -0.82 -0.36
F 3.45 -0.49 -0.22
H -0.77 -1.88 0.72
H 1.42 2.92 0.41
C -0.46 2.59 1.43
H -2.41 1.22 -2.09
H -1.42 -3.02 -0.44
S -0.94 -1.01 -1.55
C 1.29 0.23 0.40
H -0.27 -5.15 -0.29
N -1.49 1.55 -1.82
H 0.90 -3.18 -1.47
H -0.01 3.30 -0.54
H -0.49 3.59 1.86
H -2.85 0.44 0.13
C 0.49 1.20 -0.47
H 0.63 -0.26 1.13
H 1.87 -2.22 1.25
H 1.89 -0.78 -1.43
S 0.69 -4.59 0.45
C 0.41 2.59 0.18
C -0.63 -2.28 -0.28
C -1.87 2.13 1.08
H -2.49 2.09 1.98
H -2.32 2.84 0.39